Reaction energies (computed, gas phase, 298.15 K, ±3 kJ/mol):

reaction,type,ΔH (kJ/mol),Gibbs energy of reaction (kJ/mol),log10 K
N#Cc1nc2ccc(N)cc2[nH]1 + ClCl → N#Cc1nc2c(Cl)cc(N)cc2[nH]1 + Cl,chlorination of the aromatic ring,-115.4,-113.5,19.9
N#Cc1nc2ccc(S)cc2[nH]1 + O → NC(=O)c1nc2ccc(S)cc2[nH]1,addition of water to the C≡N bond,-117.5,-69.0,12.1
NC(=O)c1ccc2nc(Br)[nH]c2c1 + O[N+](=O)[O-] → NC(=O)c1cc2[nH]c(Br)nc2cc1[N+](=O)[O-] + O,nitration of the aromatic ring with nitric acid,-98.7,-92.4,16.2
NC(=O)c1ccc2nc(C3CC3)[nH]c2c1 + ClCl → NC(=O)c1ccc2nc(C3(Cl)CC3)[nH]c2c1 + Cl,chlorination of a saturated carbon,-119.5,-115.4,20.2
NC(=O)c1ccc2nc(CO)[nH]c2c1 + C → Cc1ccc2nc(CO)[nH]c2c1 + NC=O,exchange of groups with methane,39.6,27.0,-4.7
NC(=O)c1ccc2nc(Cl)[nH]c2c1 + O → N + O=C(O)c1ccc2nc(Cl)[nH]c2c1,hydrolysis of the C(=O)-N bond,-0.2,0.4,-0.1
NC(=O)c1ccc2nc(F)[nH]c2c1 + C → Cc1ccc2nc(F)[nH]c2c1 + NC=O,exchange of groups with methane,39.0,25.4,-4.5
NC(=O)c1ccc2nc(S)[nH]c2c1 + ClCl → NC(=O)c1cc2[nH]c(S)nc2cc1Cl + Cl,chlorination of the aromatic ring,-108.9,-106.5,18.7